A distorted molecule: calculated positions (Å) and forces (eV/Å, ±0.009); atoms in the order of the SMILES, hydrogens last

CC(=O)N[C@H](O)/C=C\C(=O)[Si](C)(C)C:

Energy above the relaxed shape: 0.56 eV

31
positions, forces
C 3.65 0.88 -2.53 -0.09 -1.45 1.52
C 2.44 1.70 -2.18 -0.06 -1.41 -0.50
O 2.55 2.86 -1.88 -0.07 1.66 0.45
N 1.24 1.07 -2.26 0.01 -0.37 -0.14
C 0.02 1.76 -1.85 2.27 0.78 1.77
O -0.11 2.99 -2.44 -1.84 0.03 -1.11
C 0.03 1.95 -0.33 0.39 0.39 0.44
C -0.19 0.99 0.60 -0.13 1.13 -0.49
C -0.59 -0.34 0.27 0.28 -2.93 -2.06
O -0.37 -0.86 -0.88 -0.47 1.23 2.12
Si -1.40 -1.49 1.61 -0.70 0.33 -0.63
C -1.88 -3.11 0.77 0.30 1.24 0.11
C -2.89 -0.54 2.25 -1.62 -3.61 -1.30
C -0.18 -1.74 2.98 0.74 -1.03 0.44
H 4.19 0.63 -1.57 -0.43 0.50 -0.95
H 4.30 1.40 -3.19 0.46 0.55 -0.38
H 3.36 -0.07 -2.96 0.01 -0.05 -0.18
H 1.17 0.05 -2.30 0.08 0.68 0.05
H -0.77 1.16 -2.12 -1.64 -1.09 -0.62
H 0.69 3.48 -2.39 1.31 0.39 0.35
H 0.27 2.97 0.02 -0.19 -0.56 -0.30
H -0.23 1.26 1.64 0.14 0.17 0.22
H -2.58 -2.90 -0.04 0.08 -0.03 -0.17
H -2.36 -3.75 1.48 -0.11 -0.55 0.38
H -0.97 -3.55 0.37 -0.07 -0.26 -0.09
H -3.40 -1.18 3.03 0.45 0.70 -0.57
H -2.61 0.35 2.67 0.49 2.46 1.02
H -3.66 -0.42 1.43 0.85 0.19 0.85
H -0.60 -2.39 3.78 0.28 0.56 -0.55
H 0.17 -0.82 3.41 -0.19 0.31 0.23
H 0.74 -2.23 2.61 -0.53 0.05 0.09